Proton affinities, calculated (isolated molecules, 298.15 K, machine-learned potential, ±1.9 kJ/mol)

CN(CN)N=O:

{"ion_formed": "CN(C[NH3+])N=O", "atom": "N", "proton_affinity_kj_per_mol": 878.9}

CN(CP(C)C)N=O:

{"ion_formed": "CN(C[PH+](C)C)N=O", "atom": "P", "proton_affinity_kj_per_mol": 949.9}

CN(CS(C)(=O)=O)N=O:

{"ion_formed": "CN(CS(C)(=O)=[OH+])N=O", "atom": "O", "proton_affinity_kj_per_mol": 808.3}

CN(CS(C)=O)N=O:

{"ion_formed": "CN(CS(C)=[OH+])N=O", "atom": "O", "proton_affinity_kj_per_mol": 877.6}